Reaction enthalpies from bond strengths, computed (isolated molecules, 298.15 K, bond dissociation enthalpies in kJ/mol, machine-learned potential, ±2 kJ/mol)

CCN1CCC(O)C1 + C → CC + CN1CCC(O)C1: ΔH 17.1 kJ/mol
  broken: C-C in CCN1CCC(O)C1 349.1, C-H in C 438.0
  formed: C-C in CC 376.5, C-H in CN1CCC(O)C1 393.5

CC#CCC(=S)OCP(C)C + ClCl → Cl + CC#CCC(=S)OCP(C)CCl: ΔH -110.3 kJ/mol
  broken: H-C in CC#CCC(=S)OCP(C)C 415.1, Cl-Cl in ClCl 242.0
  formed: H-Cl in Cl 431.1, C-Cl in CC#CCC(=S)OCP(C)CCl 336.3

OCc1ccncc1S + C → CCc1ccncc1S + O: ΔH -42.8 kJ/mol
  broken: C-O in OCc1ccncc1S 343.9, C-H in C 438.0
  formed: C-C in CCc1ccncc1S 328.3, O-H in O 496.4